Conformers, computed (gas phase, atoms numbered as in the SMILES, hydrogens last, machine-learned potential, ±0.1 kcal/mol)

**S=C(Cc1cccs1)c1ccncc1**

conformer  shape                                                  energy above the lowest (kcal/mol)
1          S1-C2-C3-C4 118°; C2-C3-C4-C5 128°; S1-C2-C9-C10 -21°  0.00
2          S1-C2-C3-C4 -113°; C2-C3-C4-C5 47°; S1-C2-C9-C10 16°   0.05
3          S1-C2-C3-C4 -109°; C2-C3-C4-C5 77°; S1-C2-C9-C10 31°   0.40
4          S1-C2-C3-C4 -106°; C2-C3-C4-C5 84°; S1-C2-C9-C10 31°   0.44

**OCCC(=S)OCOc1ccccc1**

conformer  shape                                                                                       energy above the lowest (kcal/mol)
1          H15-O1-C2-C3 -56°; O1-C2-C3-C4 -51°; C2-C3-C4-S5 119°; C3-C4-O6-C7 171°; C4-O6-C7-O8 -172°  0.00
2          H15-O1-C2-C3 176°; O1-C2-C3-C4 -59°; C2-C3-C4-S5 132°; C3-C4-O6-C7 175°; C4-O6-C7-O8 -172°  0.62
3          H15-O1-C2-C3 -47°; O1-C2-C3-C4 74°; C2-C3-C4-S5 -77°; C3-C4-O6-C7 -176°; C4-O6-C7-O8 176°   0.65
4          H15-O1-C2-C3 178°; O1-C2-C3-C4 179°; C2-C3-C4-S5 103°; C3-C4-O6-C7 179°; C4-O6-C7-O8 -179°  2.12
5          H15-O1-C2-C3 -55°; O1-C2-C3-C4 77°; C2-C3-C4-S5 121°; C3-C4-O6-C7 177°; C4-O6-C7-O8 -177°   3.12

**FC(F)(F)Oc1nccnc1/N=C/c1cncc2c[nH]cc12**

conformer  shape                                                                            energy above the lowest (kcal/mol)
1          F1-C2-O5-C6 -178°; C2-O5-C6-N7 -3°; N10-C11-N12-C13 -17°; N12-C13-C14-C15 -178°  0.00
2          F1-C2-O5-C6 170°; C2-O5-C6-N7 84°; N10-C11-N12-C13 -21°; N12-C13-C14-C15 -178°   1.47

**FC(F)(F)Oc1nccnc1/N=C\c1cncc2c[nH]cc12**

conformer  shape                                                                            energy above the lowest (kcal/mol)
1          F1-C2-O5-C6 70°; C2-O5-C6-N7 -17°; N10-C11-N12-C13 126°; N12-C13-C14-C15 151°    0.00
2          F1-C2-O5-C6 -172°; C2-O5-C6-N7 -19°; N10-C11-N12-C13 118°; N12-C13-C14-C15 -46°  0.30
3          F1-C2-O5-C6 -63°; C2-O5-C6-N7 0°; N10-C11-N12-C13 59°; N12-C13-C14-C15 -139°     0.59